## Geometry, calculated (isolated molecules, Å, at the energy minimum)

37
C12H16ClN5O3
H -1.19 1.52 0.02
N -1.04 0.54 -0.18
N -1.98 -1.17 -3.30
H -1.00 -0.61 1.94
H 3.09 1.73 -2.65
N -3.69 0.36 -2.70
C 1.21 1.13 -0.94
C 0.82 0.31 1.37
H -0.06 -1.92 0.05
C 0.36 0.17 -0.09
C 0.54 -1.27 -0.59
O 0.75 2.03 -1.59
H 3.28 2.71 -1.18
H 1.58 -1.55 -0.47
N -0.03 -0.52 2.20
N 0.87 1.71 1.75
Cl -3.63 1.94 -0.62
C -3.15 -0.58 -3.48
H 4.36 1.32 -1.46
H 0.80 -0.90 -2.70
H -0.54 -1.35 5.32
H 1.83 -0.08 1.45
O 1.47 -0.54 3.89
H -0.06 2.07 1.91
H -3.73 -0.89 -4.34
C 0.37 -0.85 3.46
C 0.09 -1.40 -2.04
C -1.26 -0.79 -2.24
C 3.36 1.71 -1.60
O 2.50 0.81 -0.88
H -1.65 -1.51 3.93
C -1.73 0.17 -1.34
C -2.98 0.71 -1.65
C -0.62 -1.64 4.28
H -0.36 -2.70 4.20
H 1.36 1.78 2.63
H 0.05 -2.45 -2.35

Structure: COC(=O)[C@]1([C@@H](N)NC(C)=O)CCc2ncnc(Cl)c2N1

36
C11H17N3O5
H 0.77 3.11 0.09
O -2.61 -0.84 1.14
C 1.03 -0.25 0.21
H -2.10 -2.75 1.74
C -1.30 -0.32 1.21
C -2.63 -2.24 0.92
H 0.02 -2.65 0.37
C 2.71 1.45 0.85
N 3.70 0.61 0.79
H -2.01 -3.67 -0.56
C 4.78 1.43 1.02
C 1.24 1.20 0.67
H -3.48 1.91 -2.03
C -2.50 1.51 -2.29
H -2.57 0.87 -3.16
N 0.62 2.16 -0.23
H -1.42 0.75 1.35
H -2.54 -2.12 -1.21
C -1.97 -2.59 -0.40
H -3.67 -2.54 0.94
H 5.80 1.08 1.04
H 2.49 -1.03 1.19
H 0.78 1.31 1.65
C -0.53 -2.10 -0.39
N 4.50 2.68 1.21
H 1.00 2.08 -1.17
H 1.56 -0.40 -0.73
C -0.45 -0.60 -0.04
H -0.04 -2.27 -1.35
O -0.26 0.18 -2.30
H -0.77 -0.76 2.06
H -1.80 2.31 -2.48
O 1.53 -1.12 1.21
O -2.09 0.75 -1.15
O 3.10 2.70 1.10
C -0.90 0.16 -1.28

Structure: COC(=O)[C@]1([C@H](O)[C@H](N)c2ncno2)CCCOC1

36
C11H17N3O5
H -0.67 -1.96 -2.67
H -2.33 0.31 -1.50
H -2.25 -0.80 0.73
H -0.71 -1.22 1.49
O -1.26 -2.44 -0.02
H -0.75 3.02 2.07
H -1.69 3.54 0.65
C 2.04 0.31 1.31
N 1.51 1.81 2.83
C -1.59 -1.56 -2.26
H 3.12 3.03 2.37
H 1.34 -1.65 1.10
H 3.58 -0.73 -0.51
C 0.91 -0.62 -0.74
C -0.56 1.26 0.11
H -2.32 -1.53 -3.08
H -3.12 -2.17 -0.86
H 0.82 -1.59 -1.23
O 1.14 0.58 2.26
C 1.83 -0.91 0.48
H -2.13 -3.51 -1.49
O 1.55 0.22 -1.67
C 2.58 2.12 2.16
C -1.64 2.82 1.46
N 3.13 -1.41 0.09
H 3.01 -2.25 -0.47
C -1.23 -1.14 0.54
C -2.10 -2.47 -1.16
C -1.37 -0.14 -1.73
N 2.96 1.22 1.20
O -1.57 1.49 0.94
H -0.87 0.47 -2.47
H -2.53 2.85 2.06
C -0.54 -0.16 -0.42
H 1.44 1.13 -1.34
O 0.24 2.12 -0.21

Structure: COC(=O)[C@]1([C@@H](O)[C@@H](N)c2ncno2)CCCOC1

37
C12H21NO3
C -2.62 -0.06 0.02
H 2.42 1.04 -2.47
C 1.81 -0.79 0.94
H -1.75 2.82 1.31
H 3.69 -0.54 -1.06
C -3.80 -0.95 -0.41
C -0.50 -1.42 0.24
C 0.02 0.89 0.95
H 1.54 -0.96 1.98
C 3.36 0.41 -0.63
H -2.52 0.92 -0.45
O -0.22 0.85 2.13
C -0.77 3.08 0.92
C 0.58 -0.30 0.17
H -0.04 -2.56 -1.22
C 0.95 0.03 -1.28
N -1.70 -1.09 -0.50
H -4.65 -1.02 0.26
O -0.21 1.98 0.20
H 2.10 -1.75 0.51
H 1.19 -0.92 -1.77
H -2.81 -2.83 -1.20
H 0.09 0.45 -1.80
O -0.01 -2.64 -0.27
H 3.83 -0.21 1.39
C 2.98 0.18 0.83
C -2.78 -2.10 -0.40
H -2.76 -2.62 0.56
H 1.91 1.94 -1.05
H -0.85 3.89 0.20
H -2.57 0.04 1.11
H 2.71 1.14 1.29
H 4.20 1.10 -0.70
C 2.16 0.94 -1.41
H -4.14 -0.71 -1.42
H -0.12 3.36 1.74
H -0.71 -1.61 1.30

Structure: COC(=O)C1([C@H](O)N2CCC2)CCCCC1

32
C11H14N2O4S
H 2.07 1.96 -1.24
H -4.05 0.84 1.75
H -0.47 -1.22 1.59
H -3.23 2.39 2.05
H 3.12 -4.31 -1.66
O -1.78 -1.82 0.15
H -3.21 1.12 3.30
H 1.29 3.54 -1.11
C 1.13 2.46 -1.00
H 1.56 2.49 1.11
O -2.56 1.46 -0.30
H 3.92 -2.63 0.02
C -3.20 1.32 2.24
C 1.93 -1.90 0.36
N 0.24 -3.02 -0.92
C 0.77 2.18 0.44
C -0.55 -1.27 0.50
O 0.59 0.79 0.70
S -0.26 0.22 -1.79
O -1.98 0.76 1.75
C -1.81 0.88 0.43
H -0.14 2.72 0.72
H 2.17 -1.14 1.09
C 0.60 -2.09 -0.04
C -0.48 0.20 0.01
H -1.60 -2.47 -0.55
N 1.16 -3.80 -1.50
H 0.33 2.14 -2.99
C 2.87 -2.70 -0.22
C 0.04 2.00 -1.95
C 2.43 -3.64 -1.16
H -0.89 2.53 -1.78

Structure: COC(=O)[C@]1([C@@H](O)c2cccnn2)OCCCS1

32
C10H15N3O4
H -2.83 1.47 0.76
H 0.40 3.63 -1.29
C -0.08 0.04 0.46
H -1.77 -1.30 0.57
C -0.10 2.89 -1.91
H -0.99 3.31 -2.36
H -1.92 -0.12 -0.73
O 1.58 1.49 -0.48
C -0.05 0.55 1.92
C 0.84 -1.17 0.23
C -0.08 -0.55 2.97
C 0.40 1.18 -0.42
H 0.80 1.21 2.10
O 2.16 -0.92 0.67
C -2.26 0.70 1.27
N 2.01 -1.99 -1.79
N 1.84 -2.36 -3.06
C -0.07 -1.78 -2.21
H -2.91 0.18 1.96
H 0.46 -1.99 0.85
H 2.93 -1.99 -1.37
C -1.58 -0.27 0.29
H -1.13 -1.62 -2.21
H -0.90 -1.24 2.80
H 0.86 -1.10 2.97
H 2.38 -0.03 0.35
N 0.57 -2.24 -3.32
O -0.55 1.80 -1.10
H -0.22 -0.09 3.95
O -1.22 1.37 1.98
C 0.86 -1.61 -1.21
H 0.59 2.53 -2.67

Structure: COC(=O)[C@]1([C@H](O)c2cnn[nH]2)CCO[C@H]1C